**Calculated bonds broken and formed (gas phase, 298.15 K, bond dissociation enthalpies in kcal/mol, ±0.5 kcal/mol)**

CC(=O)CC(O)CC(=O)N=[N+]=[N-] + [H][H] -> CC(=O)CCO + CC(=O)N=[N+]=[N-]
Broken: C-C in CC(=O)CC(O)CC(=O)N=[N+]=[N-] 82.4, H-H in [H][H] 104.1
Formed: C-H in CC(=O)CCO 94.6, C-H in CC(=O)N=[N+]=[N-] 97.6
ΔH = 186.5 - 192.2 = -5.7 kcal/mol